Calculated isomers of C6H5F3O2 (gas phase, 298.15 K, ±0.5 kcal/mol)

isomer: enthalpy above the lowest of these (kcal/mol)
Cc1ccc(OC(F)(F)F)o1: 0.0
OCc1cocc1C(F)(F)F: 3.7
OCc1ccc(C(F)(F)F)o1: 3.7
COc1ccc(C(F)(F)F)o1: 10.7
COc1cocc1C(F)(F)F: 14.6
C=CCC(=O)C(=O)C(F)(F)F: 16.5